# Reaction energies, calculated (gas phase, 298.15 K, ±0.7 kcal/mol)

reaction: type, heat of reaction (kcal/mol), Gibbs energy of reaction (kcal/mol)
- CCP(C)(C)=O + CNC=O → CNC(=O)CP(C)(C)=O + C (methane): reverse of the exchange of groups with methane, -12.8, -10.2
- CNC(=O)CP(C)(=O)CCl + Cl (hydrogen chloride) → CNC(=O)CP(C)(C)=O + ClCl (chlorine): reverse of the chlorination of a saturated carbon, 23.9, 23.0
- O=C(OC1CC=CCC1Br)c1nnns1 → O=C(OC=CBr)c1nnns1 + C=CC=C (1,3-butadiene): reverse of the Diels-Alder reaction with 1,3-butadiene, 47.3, 31.9
- O=C(OCC(O)Br)c1nnns1 → O=C(OC=CBr)c1nnns1 + O (water): reverse of the addition of water to the C=C bond, 15.6, 3.6
- COC(C)=NCN + COC(F)(F)F → COC(COC(F)(F)F)=NCN + C (methane): reverse of the exchange of groups with methane, 0.1, 3.8
- CS(=O)(=O)c1csc(Cc2cccc(Cl)c2)n1 + Cl (hydrogen chloride) → CS(=O)(=O)c1csc(Cc2ccccc2)n1 + ClCl (chlorine): reverse of the chlorination of the aromatic ring, 29.2, 28.4
- CS(=O)(=O)c1nc(Cc2ccccc2)sc1Cl + Cl (hydrogen chloride) → CS(=O)(=O)c1csc(Cc2ccccc2)n1 + ClCl (chlorine): reverse of the chlorination of the aromatic ring, 20.7, 20.0